**Enthalpies of isomers (calculated, isolated molecules, 298.15 K)**

**C5H6ClFO2 (±1.7 kJ/mol)**

isomer: enthalpy above the lowest of these (kJ/mol)
O=C(CF)CC(=O)CCl: 0
O=C(Cl)/C=C/[C@@H](O)CF: 10
O=C(CF)C(=O)CCCl: 15

**C9H7NO2 (±2 kJ/mol)**

O=Cc1c[nH]c2cc(O)ccc12: 0
C#Cc1cc(NO)ccc1C=O: 331
C#Cc1cnccc1OC(C)=O: 160

**C5H9F3N2O2 (±2 kJ/mol)**

CC(=O)NC[C@@](N)(O)C(F)(F)F: 23
CC(=O)N[C@@](N)(O)CC(F)(F)F: 0

**C3H6FNS (±0.7 kJ/mol)**

FC/N=C/CS: 0
FC/N=C\CS: 20

**C10H11NO2 (±1 kJ/mol)**

C=CC/C(=N/O)Oc1ccccc1: 2
C=CC/C(=N\O)Oc1ccccc1: 0

**C6H12O4S2 (±0.9 kJ/mol)**

CC(=O)O[C@@H](C[S@](C)=O)[S@](C)=O: 5
CC(=O)O[C@@H](C[S@@](C)=O)[S@@](C)=O: 0
CC(=O)O[C@@H](C[S@@](C)=O)[S@](C)=O: 3
CC(=O)O[C@@H](C[S@](C)=O)[S@@](C)=O: 0